## Heats of reaction, computed (isolated molecules, 298.15 K, ±0.03 eV)

reaction: reaction enthalpy (eV)
- CC(=O)C1CCC(C(N)=O)C1 + ClCl ⇌ CC(=O)C1CC(Cl)C(C(N)=O)C1 + Cl: -1.362